# Tautomeric equilibria (computed, isolated molecules, 298.15 K, from a machine-learned potential, ±1.4 kJ/mol)

tautomer A: tautomer B, ΔH (A to B) (kJ/mol), ΔG (A to B) (kJ/mol), B at equilibrium (%)
N#CC=C(O)Cl: N#CCC(=O)Cl, -47.6, -50.1, >99
N#CCC=C(O)Cl: N#CCCC(=O)Cl, -78.2, -77.4, >99
OB(O)C=C(O)Cl: O=C(Cl)CB(O)O, -56.2, -59.1, >99